Proton affinities of C#CCC=COCC (calculated, isolated molecules, 298.15 K, ±1.9 kJ/mol)

ion formed: atom | proton affinity (kJ/mol)
C#CCC=C[OH+]CC: O | 829